Calculated isomers (isolated molecules, 298.15 K)

C14H26O (±1 kJ/mol):

isomer	enthalpy above the lowest of these (kJ/mol)
OCC[C@]12CCCCCC[C@@H]1CCCC2	0.0
OCC[C@]12CCCCCC[C@H]1CCCC2	5.0

C11H22N2O2 (±3 kJ/mol):

isomer	enthalpy above the lowest of these (kJ/mol)
CC(=O)NC[C@H]1CCCCN[C@H]1CCO	0.0
CO[C@H]1[C@H](C)CC[C@H]2O[C@H](C)N[C@H]2N1C	103.6

C10H15BN4O4 (±1.2 kJ/mol):

isomer	enthalpy above the lowest of these (kJ/mol)
O=C(N[C@H]1CCO[C@H]2CC[C@@H]12)n1cnc(B(O)O)n1	0.0
O=C(N[C@H]1CCO[C@@H]2CC[C@@H]21)n1cnc(B(O)O)n1	3.6